Computed bond lengths and angles (gas phase, atoms numbered as in the SMILES, hydrogens last)

**C(=N/C1CCCCCCC1)/[C@@H]1CS[C@@H]2CCCC[C@H]12**

bond: length (Å)
C1=N2: 1.272
N2-C3: 1.459
C3-C4: 1.533
C4-C5: 1.535
C5-C6: 1.529
C6-C7: 1.529
C7-C8: 1.536
C8-C9: 1.532
C9-C10: 1.524
C1-C11: 1.505
C11-C12: 1.534
C12-S13: 1.822
S13-C14: 1.832
C14-C15: 1.525
C15-C16: 1.522
C16-C17: 1.523
C17-C18: 1.525
C18-C19: 1.530
C10-C3: 1.526
C19-C11: 1.539
C19-C14: 1.531

angle: value (degrees)
N2-C1-C11: 129.7
C1-N2-C3: 120.6
N2-C3-C4: 108.3
N2-C3-C10: 108.6
C4-C3-C10: 115.9
C3-C4-C5: 115.0
C4-C5-C6: 115.5
C5-C6-C7: 118.3
C6-C7-C8: 115.4
C7-C8-C9: 115.2
C8-C9-C10: 117.0
C9-C10-C3: 117.6
C1-C11-C12: 110.7
C1-C11-C19: 113.8

**C(=N/C1CCCCCCC1)/[C@@H]1CS[C@H]2CCCC[C@H]12**

bond: length (Å)
C1=N2: 1.271
N2-C3: 1.463
C3-C4: 1.532
C4-C5: 1.535
C5-C6: 1.529
C6-C7: 1.530
C7-C8: 1.536
C8-C9: 1.533
C9-C10: 1.525
C1-C11: 1.512
C11-C12: 1.535
C12-S13: 1.832
S13-C14: 1.820
C14-C15: 1.518
C15-C16: 1.530
C16-C17: 1.528
C17-C18: 1.531
C18-C19: 1.522
C10-C3: 1.526
C19-C11: 1.535
C19-C14: 1.523

angle: value (degrees)
N2-C1-C11: 129.1
C1-N2-C3: 120.3
N2-C3-C4: 106.8
N2-C3-C10: 106.7
C4-C3-C10: 115.5
C3-C4-C5: 115.0
C4-C5-C6: 115.4
C5-C6-C7: 118.4
C6-C7-C8: 115.2
C7-C8-C9: 115.2
C8-C9-C10: 117.5
C9-C10-C3: 116.8
C1-C11-C12: 109.5
C1-C11-C19: 112.4

**CCO[C@@H](CCc1nc(NN)ns1)Oc1nc(C#N)no1**

bond: length (Å)
C1-C2: 1.507
C2-O3: 1.432
O3-C4: 1.368
C4-C5: 1.514
C5-C6: 1.534
C6-C7: 1.493
C7:N8: 1.307
N8:C9: 1.374
C9-N10: 1.368
N10-N11: 1.406
C9:N12: 1.315
N12:S13: 1.654
C4-O14: 1.474
O14-C15: 1.304
C15:N16: 1.300
N16:C17: 1.368
C17-C18: 1.431
C18#N19: 1.156
C17:N20: 1.307
N20:O21: 1.400
S13:C7: 1.712
O21:C15: 1.335

angle: value (degrees)
C1-C2-O3: 107.4
C2-O3-C4: 115.2
O3-C4-C5: 108.4
O3-C4-O14: 109.7
C5-C4-O14: 105.6
C4-C5-C6: 114.6
C5-C6-C7: 113.3
C6-C7-N8: 122.4
C6-C7-S13: 125.5
N8-C7-S13: 111.9
C7-N8-C9: 108.2
N8-C9-N10: 117.6
N8-C9-N12: 120.0
N10-C9-N12: 122.3

**FNC(=S)NOC(F)(F)F**

bond: length (Å)
F1-N2: 1.423
N2-C3: 1.397
C3=S4: 1.624
C3-N5: 1.368
N5-O6: 1.391
O6-C7: 1.375
C7-F8: 1.314
C7-F9: 1.328
C7-F10: 1.318

angle: value (degrees)
F1-N2-C3: 111.4
N2-C3-S4: 119.6
N2-C3-N5: 111.9
S4-C3-N5: 128.1
C3-N5-O6: 114.8
N5-O6-C7: 109.5
O6-C7-F8: 105.8
O6-C7-F9: 111.4
O6-C7-F10: 112.5
F8-C7-F9: 109.3
F8-C7-F10: 109.9
F9-C7-F10: 108.0

**NC(=O)[C@@H]1CC[C@@H](c2cccs2)C1=O**

bond: length (Å)
N1-C2: 1.356
C2=O3: 1.215
C2-C4: 1.523
C4-C5: 1.524
C5-C6: 1.531
C6-C7: 1.531
C7-C8: 1.489
C8:C9: 1.366
C9:C10: 1.422
C10:C11: 1.364
C11:S12: 1.712
C7-C13: 1.533
C13=O14: 1.207
C13-C4: 1.528
S12:C8: 1.723

angle: value (degrees)
N1-C2-O3: 123.9
N1-C2-C4: 114.6
O3-C2-C4: 121.4
C2-C4-C5: 114.8
C2-C4-C13: 114.8
C5-C4-C13: 104.7
C4-C5-C6: 103.8
C5-C6-C7: 103.9
C6-C7-C8: 118.0
C6-C7-C13: 103.2
C8-C7-C13: 113.7
C7-C8-C9: 127.8
C7-C8-S12: 121.3
C9-C8-S12: 110.7

**NC(=O)[C@@H]1CC[C@H](c2cccs2)C1=O**

bond: length (Å)
N1-C2: 1.356
C2=O3: 1.214
C2-C4: 1.536
C4-C5: 1.524
C5-C6: 1.531
C6-C7: 1.532
C7-C8: 1.489
C8:C9: 1.367
C9:C10: 1.422
C10:C11: 1.364
C11:S12: 1.712
C7-C13: 1.532
C13=O14: 1.206
C13-C4: 1.528
S12:C8: 1.723

angle: value (degrees)
N1-C2-O3: 123.9
N1-C2-C4: 113.8
O3-C2-C4: 122.3
C2-C4-C5: 112.5
C2-C4-C13: 109.8
C5-C4-C13: 104.7
C4-C5-C6: 103.9
C5-C6-C7: 103.9
C6-C7-C8: 117.7
C6-C7-C13: 102.8
C8-C7-C13: 113.9
C7-C8-C9: 127.9
C7-C8-S12: 121.3
C9-C8-S12: 110.8